Reaction enthalpies from bond strengths (computed, isolated molecules, 298.15 K, bond dissociation enthalpies in kJ/mol, from a machine-learned potential, ±2 kJ/mol)

C=CC=NC(=O)CC(C)C + ClCl → CC(C)CC(=O)N=CCl + C=CCl; broken C-C in C=CC=NC(=O)CC(C)C 443, Cl-Cl in ClCl 242; formed C-Cl in CC(C)CC(=O)N=CCl 362, C-Cl in C=CCl 396; ΔH 685 - 758 = -73 kJ/mol

C=CCC(=O)N=CB(O)O + [H][H] → N=CB(O)O + C=CCC=O; broken N-C in C=CCC(=O)N=CB(O)O 304, H-H in [H][H] 435; formed N-H in N=CB(O)O 364, C-H in C=CCC=O 372; ΔH 739 - 736 = 3 kJ/mol

C=CCCC(=O)N=C + Br → C=CCCBr + C=NC=O; broken C-C in C=CCCC(=O)N=C 297, Br-H in Br 365; formed C-Br in C=CCCBr 298, C-H in C=NC=O 308; ΔH 662 - 606 = 56 kJ/mol

C=NC(=O)CBr + O → C=NC(=O)O + CBr; broken C-C in C=NC(=O)CBr 281, O-H in O 496; formed C-O in C=NC(=O)O 379, C-H in CBr 421; ΔH 777 - 800 = -23 kJ/mol

C=NC(=O)CC#CC + OO → CC#CCC(=O)O + C=NO; broken C-N in C=NC(=O)CC#CC 310, O-O in OO 210; formed C-O in CC#CCC(=O)O 455, N-O in C=NO 256; ΔH 520 - 711 = -191 kJ/mol

C=NC(=O)CC(=C)C + N → C=NC(=O)CN + C=CC; broken C-C in C=NC(=O)CC(=C)C 389, N-H in N 449; formed C-N in C=NC(=O)CN 337, C-H in C=CC 450; ΔH 838 - 787 = 51 kJ/mol